Computed bond strengths (gas phase, 298.15 K, ±0.6 kcal/mol):

Clc1cccc(OCc2ccccc2)c1:

bond,radicals formed,bond dissociation enthalpy (kcal/mol)
C-Cl,chlorine atom ([Cl]) + [c]1cccc(OCc2ccccc2)c1,96.9
C-O,Clc1c[c]ccc1 + [O]Cc1ccccc1,102.2
C-O,[O]c1cccc(Cl)c1 + benzyl radical ([CH2]c1ccccc1),55.4
C-C,[CH2]Oc1cccc(Cl)c1 + phenyl radical ([c]1ccccc1),100.7
C-H,Clc1[c]ccc(OCc2ccccc2)c1 + hydrogen atom ([H]),115.4
C-H,Clc1c[c]cc(OCc2ccccc2)c1 + hydrogen atom ([H]),112.8
C-H,Clc1cc[c]c(OCc2ccccc2)c1 + hydrogen atom ([H]),113.3
C-H,Clc1cccc(O[CH]c2ccccc2)c1 + hydrogen atom ([H]),85.2
C-H,Clc1cccc(OCc2[c]cccc2)c1 + hydrogen atom ([H]),112.7
C-H,Clc1cccc(OCc2c[c]ccc2)c1 + hydrogen atom ([H]),112.7
C-H,Clc1cccc(OCc2cc[c]cc2)c1 + hydrogen atom ([H]),113.0
C-H,Clc1[c]c(OCc2ccccc2)ccc1 + hydrogen atom ([H]),114.0

FC(F)(F)COc1cccc(Br)c1:

bond,radicals formed,bond dissociation enthalpy (kcal/mol)
C-F,fluorine atom ([F]) + F[C](F)COc1cccc(Br)c1,127.1
C-C,F[C](F)F + [CH2]Oc1cccc(Br)c1,94.8
C-O,[CH2]C(F)(F)F + [O]c1cccc(Br)c1,66.2
C-O,[O]CC(F)(F)F + Brc1c[c]ccc1,101.4
C-Br,FC(F)(F)COc1c[c]ccc1 + bromine atom ([Br]),81.8
C-H,FC(F)(F)[CH]Oc1cccc(Br)c1 + hydrogen atom ([H]),97.7
C-H,FC(F)(F)COc1[c]ccc(Br)c1 + hydrogen atom ([H]),113.5
C-H,FC(F)(F)COc1c[c]cc(Br)c1 + hydrogen atom ([H]),113.0
C-H,FC(F)(F)COc1cc[c]c(Br)c1 + hydrogen atom ([H]),115.2
C-H,FC(F)(F)COc1[c]c(Br)ccc1 + hydrogen atom ([H]),113.9

FC(F)(F)COc1cccc(C(F)(F)F)c1:

bond,radicals formed,bond dissociation enthalpy (kcal/mol)
C-F,fluorine atom ([F]) + F[C](F)COc1cccc(C(F)(F)F)c1,127.3
C-C,F[C](F)F + [CH2]Oc1cccc(C(F)(F)F)c1,94.7
C-O,[CH2]C(F)(F)F + [O]c1cccc(C(F)(F)F)c1,66.9
C-O,[O]CC(F)(F)F + FC(F)(F)c1c[c]ccc1,101.9
C-C,FC(F)(F)COc1c[c]ccc1 + F[C](F)F,110.2
C-F,F[C](F)c1cccc(OCC(F)(F)F)c1 + fluorine atom ([F]),118.9
C-H,FC(F)(F)[CH]Oc1cccc(C(F)(F)F)c1 + hydrogen atom ([H]),97.9
C-H,FC(F)(F)COc1[c]ccc(C(F)(F)F)c1 + hydrogen atom ([H]),113.4
C-H,FC(F)(F)COc1c[c]cc(C(F)(F)F)c1 + hydrogen atom ([H]),113.6
C-H,FC(F)(F)COc1cc[c]c(C(F)(F)F)c1 + hydrogen atom ([H]),115.3
C-H,FC(F)(F)COc1[c]c(C(F)(F)F)ccc1 + hydrogen atom ([H]),114.2